# Electron affinities of radicals (calculated, gas phase, 298.15 K, ±0.5 kcal/mol)

radical	anion	electron affinity (kcal/mol)
NC(=O)[CH]NC(=O)NCCO	NC(=O)[CH-]NC(=O)NCCO	43.1
NC(=O)CNC(=O)NCC[O]	NC(=O)CNC(=O)NCC[O-]	63.3
NC(=O)CNC(=O)[N]CCO	NC(=O)CNC(=O)[N-]CCO	76.4
[NH]C(=O)CNC(=O)NCCO	[NH-]C(=O)CNC(=O)NCCO	77.2
NC(=O)C[N]C(=O)NCCO	NC(=O)C[N-]C(=O)NCCO	77.5